Bond dissociation enthalpies (calculated, isolated molecules, 298.15 K, ±0.5 kcal/mol):

**C#CCC1CCC(COC)C1=O**

bond: radicals formed; bond dissociation enthalpy (kcal/mol)
C-C: [C]#C + [CH2]C1CCC(COC)C1=O; 125.5
C-C: C#C[CH2] + COCC1CC[CH]C1=O; 70.8
C-C: C#CCC1CC[CH]C1=O + [CH2]OC; 78.8
C-O: C#CCC1CCC([CH2])C1=O + methoxy radical (C[O]); 86.5
C-O: C#CCC1CCC(C[O])C1=O + methyl radical ([CH3]); 84.3
C-H: [C]#CCC1CCC(COC)C1=O + hydrogen atom ([H]); 133.2
C-H: C#C[CH]C1CCC(COC)C1=O + hydrogen atom ([H]); 89.2
C-H: C#CC[C]1CCC(COC)C1=O + hydrogen atom ([H]); 88.7
C-H: C#CCC1[CH]CC(COC)C1=O + hydrogen atom ([H]); 99.4
C-H: C#CCC1C[CH]C(COC)C1=O + hydrogen atom ([H]); 98.8
C-H: C#CCC1CC[C](COC)C1=O + hydrogen atom ([H]); 89.7
C-H: C#CCC1CCC([CH]OC)C1=O + hydrogen atom ([H]); 95.5
C-H: C#CCC1CCC(CO[CH2])C1=O + hydrogen atom ([H]); 96.8

**CC(=O)Nc1ccncc1Br**

C-C: methyl radical ([CH3]) + O=[C]Nc1ccncc1Br; 89.3
C-N: acetyl radical (C[C]=O) + [NH]c1ccncc1Br; 87.2
C-N: CC([NH])=O + Brc1[c]ccnc1; 113.1
C-Br: CC(=O)Nc1[c]cncc1 + bromine atom ([Br]); 83.4
C-H: [CH2]C(=O)Nc1ccncc1Br + hydrogen atom ([H]); 98.0
N-H: CC(=O)[N]c1ccncc1Br + hydrogen atom ([H]); 103.0
C-H: CC(=O)Nc1[c]cncc1Br + hydrogen atom ([H]); 113.5
C-H: CC(=O)Nc1c[c]ncc1Br + hydrogen atom ([H]); 108.4
C-H: CC(=O)Nc1ccn[c]c1Br + hydrogen atom ([H]); 108.2

**C=Cc1ccc(C(=O)O)[nH]1**

C-C: vinyl radical ([CH]=C) + O=C(O)c1cc[c][nH]1; 125.0
C-C: C=Cc1cc[c][nH]1 + O=[C]O; 117.5
C-O: C=Cc1ccc([C]=O)[nH]1 + hydroxyl radical ([OH]); 109.8
C-H: [CH]=Cc1ccc(C(=O)O)[nH]1 + hydrogen atom ([H]); 111.2
C-H: C=[C]c1ccc(C(=O)O)[nH]1 + hydrogen atom ([H]); 103.7
C-H: C=Cc1[c]cc(C(=O)O)[nH]1 + hydrogen atom ([H]); 119.7
C-H: C=Cc1c[c]c(C(=O)O)[nH]1 + hydrogen atom ([H]); 120.4
O-H: C=Cc1ccc(C([O])=O)[nH]1 + hydrogen atom ([H]); 111.2
N-H: C=CC1=CC=C(C(=O)O)[N]1 + hydrogen atom ([H]); 94.4

**NC(=O)CCc1cccc(C(F)(F)F)c1**

C-N: amino radical ([NH2]) + O=[C]CCc1cccc(C(F)(F)F)c1; 99.7
C-C: N[C]=O + [CH2]Cc1cccc(C(F)(F)F)c1; 88.8
C-C: [CH2]C(N)=O + [CH2]c1cccc(C(F)(F)F)c1; 75.6
C-C: [CH2]CC(N)=O + FC(F)(F)c1c[c]ccc1; 104.8
C-C: NC(=O)CCc1c[c]ccc1 + F[C](F)F; 110.9
C-F: NC(=O)CCc1cccc([C](F)F)c1 + fluorine atom ([F]); 119.7
N-H: [NH]C(=O)CCc1cccc(C(F)(F)F)c1 + hydrogen atom ([H]); 112.7
C-H: NC(=O)[CH]Cc1cccc(C(F)(F)F)c1 + hydrogen atom ([H]); 94.8
C-H: NC(=O)C[CH]c1cccc(C(F)(F)F)c1 + hydrogen atom ([H]); 89.0
C-H: NC(=O)CCc1[c]ccc(C(F)(F)F)c1 + hydrogen atom ([H]); 113.0
C-H: NC(=O)CCc1c[c]cc(C(F)(F)F)c1 + hydrogen atom ([H]); 113.1
C-H: NC(=O)CCc1cc[c]c(C(F)(F)F)c1 + hydrogen atom ([H]); 114.3
C-H: NC(=O)CCc1[c]c(C(F)(F)F)ccc1 + hydrogen atom ([H]); 113.6

**NCC(O)CC(F)(F)F**

C-N: amino radical ([NH2]) + [CH2]C(O)CC(F)(F)F; 89.2
C-C: [CH2]N + O[CH]CC(F)(F)F; 81.6
C-O: NC[CH]CC(F)(F)F + hydroxyl radical ([OH]); 97.6
C-C: NC[CH]O + [CH2]C(F)(F)F; 88.0
C-C: [CH2]C(O)CN + F[C](F)F; 101.1
C-F: NCC(O)C[C](F)F + fluorine atom ([F]); 127.2
N-H: [NH]CC(O)CC(F)(F)F + hydrogen atom ([H]); 100.5
C-H: N[CH]C(O)CC(F)(F)F + hydrogen atom ([H]); 93.4
C-H: NC[C](O)CC(F)(F)F + hydrogen atom ([H]); 93.0
O-H: NCC([O])CC(F)(F)F + hydrogen atom ([H]); 108.2
C-H: NCC(O)[CH]C(F)(F)F + hydrogen atom ([H]); 102.3

**CC(=O)OCNCC(C)C**

C-C: methyl radical ([CH3]) + CC(C)CNCO[C]=O; 92.7
C-O: acetyl radical (C[C]=O) + CC(C)CNC[O]; 100.9
C-O: CC([O])=O + [CH2]NCC(C)C; 87.0
C-N: [CH2]OC(C)=O + CC(C)C[NH]; 88.0
C-N: CC(=O)OC[NH] + [CH2]C(C)C; 87.5
C-C: [CH2]NCOC(C)=O + isopropyl radical (C[CH]C); 81.5
C-C: C[CH]CNCOC(C)=O + methyl radical ([CH3]); 88.7
C-H: [CH2]C(=O)OCNCC(C)C + hydrogen atom ([H]); 98.6
C-H: CC(=O)O[CH]NCC(C)C + hydrogen atom ([H]); 98.0
N-H: CC(=O)OC[N]CC(C)C + hydrogen atom ([H]); 99.1
C-H: CC(=O)OCN[CH]C(C)C + hydrogen atom ([H]); 93.7
C-H: C[C](C)CNCOC(C)=O + hydrogen atom ([H]); 97.2
C-H: [CH2]C(C)CNCOC(C)=O + hydrogen atom ([H]); 101.6

**CSCCc1cccc(C(F)(F)F)c1**

C-S: methyl radical ([CH3]) + FC(F)(F)c1cccc(CC[S])c1; 73.9
C-S: C[S] + [CH2]Cc1cccc(C(F)(F)F)c1; 73.6
C-C: [CH2]SC + [CH2]c1cccc(C(F)(F)F)c1; 70.3
C-C: [CH2]CSC + FC(F)(F)c1c[c]ccc1; 103.1
C-C: CSCCc1c[c]ccc1 + F[C](F)F; 110.7
C-F: CSCCc1cccc([C](F)F)c1 + fluorine atom ([F]); 119.6
C-H: [CH2]SCCc1cccc(C(F)(F)F)c1 + hydrogen atom ([H]); 93.8
C-H: CS[CH]Cc1cccc(C(F)(F)F)c1 + hydrogen atom ([H]); 93.1
C-H: CSC[CH]c1cccc(C(F)(F)F)c1 + hydrogen atom ([H]); 87.4
C-H: CSCCc1[c]ccc(C(F)(F)F)c1 + hydrogen atom ([H]); 113.0
C-H: CSCCc1c[c]cc(C(F)(F)F)c1 + hydrogen atom ([H]); 113.2
C-H: CSCCc1cc[c]c(C(F)(F)F)c1 + hydrogen atom ([H]); 114.4
C-H: CSCCc1[c]c(C(F)(F)F)ccc1 + hydrogen atom ([H]); 113.8